Enthalpies of isomers, computed (isolated molecules, 298.15 K):

C4H6ClNO2 (±0.18 kcal/mol)

| isomer | ΔH relative to the lowest isomer listed (kcal/mol) |
| --- | --- |
| O=C1N[C@@H](CCl)[C@H]1O | 0.0 |
| O=C1N[C@@H](CCl)[C@@H]1O | 0.4 |

C12H15NO2 (±0.2 kcal/mol)

| isomer | ΔH relative to the lowest isomer listed (kcal/mol) |
| --- | --- |
| CN(/C=C\Oc1ccccc1)C[C@@H]1CO1 | 0.0 |
| CN(/C=C/Oc1ccccc1)C[C@@H]1CO1 | 0.2 |

C8H12O3S (±0.2 kcal/mol)

| isomer | ΔH relative to the lowest isomer listed (kcal/mol) |
| --- | --- |
| C=C(C)[C@@H](O)/C=C\C(=O)[S@](C)=O | 0.0 |
| C=C(C)[C@@H](O)/C=C/C(=O)[S@](C)=O | 1.4 |
| C=C(C)[C@@H](O)/C=C/C(=O)[S@@](C)=O | 1.6 |
| C=C(C)[C@@H](O)/C=C\C(=O)[S@@](C)=O | 2.8 |

C5H10OS (±0.17 kcal/mol)

| isomer | ΔH relative to the lowest isomer listed (kcal/mol) |
| --- | --- |
| CSC/C=C/CO | 0.0 |
| CSC/C=C\CO | 1.6 |

C8H16BrN (±0.2 kcal/mol)

| isomer | ΔH relative to the lowest isomer listed (kcal/mol) |
| --- | --- |
| CN(C)[C@H]1CC[C@H](Br)CC1 | 0.0 |
| CN(C)[C@H]1CC[C@@H](Br)CC1 | 0.4 |

C12H13NO2 (±0.2 kcal/mol)

| isomer | ΔH relative to the lowest isomer listed (kcal/mol) |
| --- | --- |
| CC(=O)Nc1cccc(/C=C/CC=O)c1 | 0.0 |
| CC(=O)Nc1cccc(/C=C\CC=O)c1 | 0.1 |

C6H7F3O4 (±0.6 kcal/mol)

| isomer | ΔH relative to the lowest isomer listed (kcal/mol) |
| --- | --- |
| CC(=O)OC[C@@H](C(=O)O)C(F)(F)F | 0.0 |
| CC(=O)COC(=O)OCC(F)(F)F | 17.4 |
| CC(=O)O[C@@H](C=O)COC(F)(F)F | 23.2 |
| C=CCOC(=O)OCOC(F)(F)F | 31.4 |

C12H13NO3 (±0.3 kcal/mol)

| isomer | ΔH relative to the lowest isomer listed (kcal/mol) |
| --- | --- |
| C=C(CO/C=C\c1ccncc1)CC(=O)O | 0.0 |
| C=C(CO/C=C/c1ccncc1)CC(=O)O | 0.3 |